Conformers (calculated, isolated molecules, atoms numbered as in the SMILES, hydrogens last, ±0.4 kJ/mol):

OC[C@H]1C[C@@H](Br)CO1:

conformer	shape	ΔE (kJ/mol)
1	H9-O1-C2-C3 -50°; O1-C2-C3-C4 -52°	0.00
2	H9-O1-C2-C3 -58°; O1-C2-C3-C4 -60°	0.91
3	H9-O1-C2-C3 50°; O1-C2-C3-C4 -178°	1.44
4	H9-O1-C2-C3 -177°; O1-C2-C3-C4 69°	8.58
5	H9-O1-C2-C3 75°; O1-C2-C3-C4 66°	9.82

C=C[C@H](O/C=C/C#CC)C(=O)O:

conformer	shape	ΔE (kJ/mol)
1	C1-C2-C3-O4 -132°; C2-C3-O4-C5 172°; C3-O4-C5-C6 0°; C2-C3-C10-O11 -98°; C3-C10-O12-H22 -178°	0.00
2	C1-C2-C3-O4 -2°; C2-C3-O4-C5 85°; C3-O4-C5-C6 -10°; C2-C3-C10-O11 -57°; C3-C10-O12-H22 1°	0.63
3	C1-C2-C3-O4 2°; C2-C3-O4-C5 167°; C3-O4-C5-C6 1°; C2-C3-C10-O11 102°; C3-C10-O12-H22 176°	0.69
4	C1-C2-C3-O4 143°; C2-C3-O4-C5 169°; C3-O4-C5-C6 0°; C2-C3-C10-O11 -89°; C3-C10-O12-H22 -179°	3.13
5	C1-C2-C3-O4 6°; C2-C3-O4-C5 83°; C3-O4-C5-C6 -8°; C2-C3-C10-O11 117°; C3-C10-O12-H22 179°	4.36

FC(F)(F)Oc1cc(COC2CCCCC2)c2ccccc2c1:

conformer	shape	ΔE (kJ/mol)
1	F1-C2-O5-C6 179°; C2-O5-C6-C7 -90°; C7-C8-C9-O10 -120°; C8-C9-O10-C11 66°; C9-O10-C11-C12 80°; O10 on C11 equatorial	0.00
2	F1-C2-O5-C6 -179°; C2-O5-C6-C7 -84°; C7-C8-C9-O10 11°; C8-C9-O10-C11 80°; C9-O10-C11-C12 83°; O10 on C11 equatorial	1.80
3	F1-C2-O5-C6 171°; C2-O5-C6-C7 19°; C7-C8-C9-O10 -119°; C8-C9-O10-C11 62°; C9-O10-C11-C12 76°; O10 on C11 equatorial	2.50
4	F1-C2-O5-C6 -59°; C2-O5-C6-C7 177°; C7-C8-C9-O10 -114°; C8-C9-O10-C11 -165°; C9-O10-C11-C12 168°; O10 on C11 equatorial	4.44
5	F1-C2-O5-C6 -61°; C2-O5-C6-C7 -92°; C7-C8-C9-O10 115°; C8-C9-O10-C11 180°; C9-O10-C11-C12 79°; O10 on C11 equatorial	4.81

CN(C)[C@H](Cc1ccc(F)cc1)N=O:

conformer	shape	ΔE (kJ/mol)
1	C1-N2-C4-C5 -176°; N2-C4-C5-C6 167°; C4-C5-C6-C7 -80°; N2-C4-N13-O14 -117°	0.00
2	C1-N2-C4-C5 58°; N2-C4-C5-C6 58°; C4-C5-C6-C7 -110°; N2-C4-N13-O14 -142°	1.44
3	C1-N2-C4-C5 -158°; N2-C4-C5-C6 66°; C4-C5-C6-C7 -87°; N2-C4-N13-O14 118°	4.00
4	C1-N2-C4-C5 -167°; N2-C4-C5-C6 165°; C4-C5-C6-C7 -81°; N2-C4-N13-O14 102°	4.08
5	C1-N2-C4-C5 46°; N2-C4-C5-C6 65°; C4-C5-C6-C7 -111°; N2-C4-N13-O14 -147°	6.10

CC(=O)c1ccnc(S)n1:

conformer	shape	ΔE (kJ/mol)
1	C1-C2-C4-C5 -180°; N7-C8-S9-H16 0°	0.00
2	C1-C2-C4-C5 -179°; N7-C8-S9-H16 -180°	0.89
3	C1-C2-C4-C5 -1°; N7-C8-S9-H16 180°	21.80
4	C1-C2-C4-C5 -1°; N7-C8-S9-H16 0°	23.40